**Tautomeric equilibria (calculated, gas phase, 298.15 K, ±0.6 kcal/mol)**

tautomer A: tautomer B; ΔH (A to B) (kcal/mol); ΔG (A to B) (kcal/mol); B at equilibrium (%)
COC(=O)COc1cccc(CN)c1: COC(O)=COc1cccc(CN)c1; 25.0; 24.6; <1